Conformers, computed (gas phase, atoms numbered as in the SMILES, hydrogens last, ±0.4 kJ/mol)

**CO[SiH2]CC#N**

conformer: shape, ΔE (kJ/mol)
1: C1-O2-Si3-C4 -76°; O2-Si3-C4-C5 61°, 0.0
2: C1-O2-Si3-C4 -180°; O2-Si3-C4-C5 180°, 2.2
3: C1-O2-Si3-C4 174°; O2-Si3-C4-C5 -69°, 4.2
4: C1-O2-Si3-C4 -54°; O2-Si3-C4-C5 -51°, 4.6

**CO[SiH2]CC(N)=O**

1: C1-O2-Si3-C4 -178°; O2-Si3-C4-C5 66°; Si3-C4-C5-N6 -66°; C4-C5-N6-H15 171°; hydrogen bond N6-H···O2 2.27 Å, 0.0
2: C1-O2-Si3-C4 -55°; O2-Si3-C4-C5 -44°; Si3-C4-C5-N6 -87°; C4-C5-N6-H15 170°, 3.2
3: C1-O2-Si3-C4 -78°; O2-Si3-C4-C5 52°; Si3-C4-C5-N6 -113°; C4-C5-N6-H15 -176°, 4.1
4: C1-O2-Si3-C4 -176°; O2-Si3-C4-C5 -167°; Si3-C4-C5-N6 139°; C4-C5-N6-H15 176°, 6.9
5: C1-O2-Si3-C4 69°; O2-Si3-C4-C5 -167°; Si3-C4-C5-N6 124°; C4-C5-N6-H15 177°, 8.9

**CO[SiH2]C[C@H]1CO1**

1: C1-O2-Si3-C4 -75°; O2-Si3-C4-C5 74°; Si3-C4-C5-C6 -142°, 0.0
2: C1-O2-Si3-C4 -180°; O2-Si3-C4-C5 57°; Si3-C4-C5-C6 90°, 0.0
3: C1-O2-Si3-C4 179°; O2-Si3-C4-C5 -62°; Si3-C4-C5-C6 89°, 0.1
4: C1-O2-Si3-C4 178°; O2-Si3-C4-C5 62°; Si3-C4-C5-C6 -50°, 0.9
5: C1-O2-Si3-C4 -68°; O2-Si3-C4-C5 -64°; Si3-C4-C5-C6 88°, 2.1

**CO[SiH2]CCc1ccccc1**

1: C1-O2-Si3-C4 -179°; O2-Si3-C4-C5 49°; Si3-C4-C5-C6 59°; C4-C5-C6-C7 -101°, 0.0
2: C1-O2-Si3-C4 59°; O2-Si3-C4-C5 57°; Si3-C4-C5-C6 -73°; C4-C5-C6-C7 -75°, 0.1
3: C1-O2-Si3-C4 179°; O2-Si3-C4-C5 -59°; Si3-C4-C5-C6 -179°; C4-C5-C6-C7 -89°, 1.2
4: C1-O2-Si3-C4 179°; O2-Si3-C4-C5 -180°; Si3-C4-C5-C6 180°; C4-C5-C6-C7 -89°, 3.1

**CO[SiH2]Cc1ccccc1**

1: C1-O2-Si3-C4 83°; O2-Si3-C4-C5 -51°; Si3-C4-C5-C6 -78°, 0.0
2: C1-O2-Si3-C4 180°; O2-Si3-C4-C5 180°; Si3-C4-C5-C6 89°, 1.4
3: C1-O2-Si3-C4 175°; O2-Si3-C4-C5 -66°; Si3-C4-C5-C6 -92°, 2.6
4: C1-O2-Si3-C4 69°; O2-Si3-C4-C5 177°; Si3-C4-C5-C6 -85°, 2.6
5: C1-O2-Si3-C4 69°; O2-Si3-C4-C5 65°; Si3-C4-C5-C6 -86°, 4.6

**COc1ccc(C[SiH2]CC#N)cc1**

1: C1-O2-C3-C4 -1°; C5-C6-C7-Si8 -99°; C6-C7-Si8-C9 52°; C7-Si8-C9-C10 54°, 0.0
2: C1-O2-C3-C4 -179°; C5-C6-C7-Si8 -96°; C6-C7-Si8-C9 53°; C7-Si8-C9-C10 55°, 0.8
3: C1-O2-C3-C4 0°; C5-C6-C7-Si8 -80°; C6-C7-Si8-C9 -53°; C7-Si8-C9-C10 -180°, 6.9
4: C1-O2-C3-C4 0°; C5-C6-C7-Si8 -90°; C6-C7-Si8-C9 179°; C7-Si8-C9-C10 -55°, 7.4
5: C1-O2-C3-C4 -1°; C5-C6-C7-Si8 -89°; C6-C7-Si8-C9 -179°; C7-Si8-C9-C10 56°, 7.7